**Conformers (computed, gas phase, atoms numbered as in the SMILES, hydrogens last, ±0.1 kcal/mol)**

CS(=O)(=O)C#CCCO

conformer	shape	energy above the lowest (kcal/mol)
1	C6-C7-C8-O9 62°; C7-C8-O9-H17 -67°	0.00
2	C6-C7-C8-O9 62°; C7-C8-O9-H17 -64°	0.26
3	C6-C7-C8-O9 180°; C7-C8-O9-H17 179°	0.97
4	C6-C7-C8-O9 -66°; C7-C8-O9-H17 172°	1.14
5	C6-C7-C8-O9 178°; C7-C8-O9-H17 77°	1.31

CP(C)/C=C/c1ccc(C#N)cc1

conformer	shape	energy above the lowest (kcal/mol)
1	C1-P2-C4-C5 131°; C4-C5-C6-C7 175°	0.00
2	C1-P2-C4-C5 121°; C4-C5-C6-C7 -16°	0.00
3	C1-P2-C4-C5 -127°; C4-C5-C6-C7 -169°	0.02

C=CCO/C=C/CC#N

conformer	shape	energy above the lowest (kcal/mol)
1	C1-C2-C3-O4 0°; C2-C3-O4-C5 -180°; C3-O4-C5-C6 0°; C5-C6-C7-C8 -1°	0.00
2	C1-C2-C3-O4 -125°; C2-C3-O4-C5 -177°; C3-O4-C5-C6 -2°; C5-C6-C7-C8 -120°	0.12

C=CCO/C=C\CC#N

conformer	shape	energy above the lowest (kcal/mol)
1	C1-C2-C3-O4 2°; C2-C3-O4-C5 78°; C3-O4-C5-C6 -168°; C5-C6-C7-C8 124°	0.00
2	C1-C2-C3-O4 -126°; C2-C3-O4-C5 69°; C3-O4-C5-C6 -173°; C5-C6-C7-C8 127°	0.18
3	C1-C2-C3-O4 125°; C2-C3-O4-C5 -71°; C3-O4-C5-C6 179°; C5-C6-C7-C8 123°	0.24
4	C1-C2-C3-O4 124°; C2-C3-O4-C5 177°; C3-O4-C5-C6 -174°; C5-C6-C7-C8 127°	0.82
5	C1-C2-C3-O4 120°; C2-C3-O4-C5 77°; C3-O4-C5-C6 -158°; C5-C6-C7-C8 129°	0.91

CC(=O)c1cncc(CO)c1

conformer	shape	energy above the lowest (kcal/mol)
1	C1-C2-C4-C5 1°; C7-C8-C9-O10 57°; C8-C9-O10-H19 60°	0.00
2	C1-C2-C4-C5 179°; C7-C8-C9-O10 132°; C8-C9-O10-H19 -62°	0.35
3	C1-C2-C4-C5 0°; C7-C8-C9-O10 -24°; C8-C9-O10-H19 174°	0.60
4	C1-C2-C4-C5 179°; C7-C8-C9-O10 -165°; C8-C9-O10-H19 -178°	0.77
5	C1-C2-C4-C5 -3°; C7-C8-C9-O10 132°; C8-C9-O10-H19 170°	0.77

CC(=O)N[C@@H]1[C@@H](O)[C@H](C)CC[C@@H]1F

conformer	shape	energy above the lowest (kcal/mol)
1	C1-C2-N4-C5 -177°; C2-N4-C5-C6 -85°; C5-C6-O7-H20 7°; N4 on C5 equatorial; O7 on C6 equatorial; C9 on C8 equatorial; F13 on C12 axial; hydrogen bond O7-H···O3 1.94 Å	0.00
2	C1-C2-N4-C5 -168°; C2-N4-C5-C6 -147°; C5-C6-O7-H20 -44°; N4 on C5 equatorial; O7 on C6 equatorial; C9 on C8 equatorial; F13 on C12 axial	1.70
3	C1-C2-N4-C5 171°; C2-N4-C5-C6 -164°; C5-C6-O7-H20 -175°; N4 on C5 equatorial; O7 on C6 equatorial; C9 on C8 equatorial; F13 on C12 axial	3.00
4	C1-C2-N4-C5 -171°; C2-N4-C5-C6 -62°; C5-C6-O7-H20 -55°; hydrogen bond O7-H···O3 1.86 Å	5.24
5	C1-C2-N4-C5 -168°; C2-N4-C5-C6 -70°; C5-C6-O7-H20 -162°; N4 on C5 axial; O7 on C6 axial; C9 on C8 axial; F13 on C12 equatorial	6.71